# Calculated geometry and vibrations (isolated molecules, Å, at the energy minimum)

## CSC(NC(=O)c1ccccc1)SC, C10H13NOS2

27
CSC(NC(=O)c1ccccc1)SC
O -0.5116 -1.7623 -0.2570
C -3.4143 0.8312 -1.2669
S -2.2347 0.0830 2.8489
H -0.9488 -1.3161 4.2347
H 4.1903 -1.5404 -1.4102
H -1.3334 -2.1501 2.7134
N -0.8943 0.3392 0.5018
C -2.1938 0.0474 1.0364
H -4.0923 1.5245 -1.7581
C -1.0163 -1.2088 3.1548
H -2.4152 0.9547 -1.6787
H -2.4599 -0.9483 0.6881
H -0.4977 1.2361 0.7246
H 1.9175 -2.1628 -0.6083
C 2.7648 1.5327 -1.3412
C 1.2040 -0.1541 -0.6036
H 4.7173 0.8301 -1.8850
C 3.4388 -0.7785 -1.2605
C 3.7355 0.5549 -1.5269
C 1.5018 1.1807 -0.8784
H -3.7603 -0.1871 -1.4270
H 0.7492 1.9500 -0.7673
H 2.9870 2.5670 -1.5611
C 2.1757 -1.1329 -0.8074
S -3.4331 1.2453 0.4862
H -0.0426 -0.9247 2.7626
C -0.1335 -0.6107 -0.1140

Vibrational wavenumbers, cm⁻¹: 23, 28, 50, 73, 74, 94, 126, 158, 165, 168, 249, 253, 263, 306, 368, 406, 412, 434, 514, 530, 625, 660, 701, 717, 733, 736, 764, 807, 816, 864, 910, 947, 974, 976, 982, 996, 1013, 1014, 1017, 1046, 1074, 1102, 1159, 1176, 1196, 1201, 1264, 1328, 1344, 1353, 1355, 1362, 1471, 1473, 1480, 1488, 1491, 1516, 1542, 1629, 1652, 1726, 3048, 3050, 3109, 3139, 3142, 3151, 3152, 3177, 3187, 3198, 3208, 3214, 3631
Zero-point energy: 134.1 kcal/mol
Entropy at 298.15 K (vibrations below 60 cm^-1 counted as 60): 528.3 J/(mol K)
Rotational constants (GHz): 0.915, 0.298, 0.261

## CS[C@H](O)NC(=O)c1ccccc1, C9H11NO2S

24
CS[C@H](O)NC(=O)c1ccccc1
H -0.8901 -2.3001 1.8682
H -0.0592 3.0075 -2.4642
C -0.1191 2.8215 -1.4015
H -0.7549 -4.1558 -1.0131
H 1.3797 -2.3352 1.6558
H -0.4831 4.4612 1.5416
H 0.4308 -4.3147 -2.3295
C -0.2672 3.8818 -0.5143
C -0.0880 -0.1023 1.0245
H -0.3136 4.8948 -0.8878
H 0.0313 0.7002 -1.6249
H -0.3941 2.1216 2.3874
C -0.1455 1.2720 0.4472
O -0.5367 -2.9408 1.2322
C 0.6769 -2.3991 0.8197
C 0.0718 -3.6765 -1.5264
C -0.3632 3.6379 0.8524
S 1.4593 -3.4672 -0.3935
H 1.0384 -0.8134 -0.5381
C -0.0556 1.5183 -0.9227
C -0.3098 2.3363 1.3321
O -0.5420 -0.3577 2.1358
N 0.4817 -1.0670 0.2587
H -0.2477 -2.7234 -1.9395

Vibrational wavenumbers, cm⁻¹: 34, 50, 67, 101, 108, 136, 182, 211, 254, 266, 361, 409, 413, 422, 471, 505, 586, 625, 628, 688, 704, 722, 728, 771, 817, 863, 916, 948, 982, 985, 996, 1014, 1017, 1042, 1053, 1100, 1119, 1150, 1176, 1200, 1251, 1285, 1330, 1349, 1354, 1358, 1421, 1470, 1481, 1494, 1511, 1542, 1629, 1652, 1708, 3027, 3060, 3150, 3170, 3180, 3189, 3199, 3208, 3215, 3642, 3681
Zero-point energy: 119.2 kcal/mol
Entropy at 298.15 K (vibrations below 60 cm^-1 counted as 60): 476.1 J/(mol K)
Rotational constants (GHz): 1.651, 0.339, 0.298